**Geometry, calculated (gas phase, Å, at the energy minimum)**

20
C8H9NO2
C -0.6357 -0.6245 -0.1063
O 2.1756 1.2899 0.9144
C -2.3258 -2.1571 -0.9498
H 2.1145 1.3759 3.0995
H -1.0909 -0.7120 0.8701
C 0.4319 0.2035 -0.2358
C 0.3123 0.8850 2.3119
H 0.7893 1.3184 4.2324
H 1.0912 0.9766 -3.5439
C -1.2099 -1.4422 -1.1540
C 1.1336 0.4807 -1.4999
C 0.5205 0.7655 -2.6515
O -0.8908 0.7637 2.4384
C 1.0541 0.8128 0.9559
H -0.5572 0.8187 -2.7220
H -0.7082 -1.4814 -2.1108
H -2.7430 -2.7823 -1.7251
H 2.2142 0.5049 -1.4473
N 1.1691 1.1234 3.3249
H -2.8447 -2.1196 -0.0013

Structure: C=C/C=C(\C=C)C(=O)C(N)=O

13
C3H4FNO4
O 0.4474 -2.1119 0.5684
H 0.1233 0.2215 -1.3982
O 2.1149 -0.6936 0.1777
H -2.0309 0.3705 0.0335
C 0.9364 -0.9568 0.1632
N -1.4413 -0.4364 -0.1697
C 0.0574 1.4241 0.3500
O -0.9154 2.0709 0.6249
C -0.0875 0.0557 -0.3385
O 1.2947 1.8336 0.5616
H 1.9149 1.1033 0.3602
H -0.5241 -2.0399 0.5218
F -1.8897 -0.8410 -1.4547

Structure: O=C(O)C(NF)C(=O)O

40
C13H20N4O2S
C -2.3168 -3.0753 -1.3775
H -0.4650 3.2011 0.6588
H -3.1987 -2.9843 -0.7370
C -0.1507 0.5195 0.5522
H -2.4307 -5.0094 -1.5044
H 1.3709 0.8650 -1.6808
C -0.7460 2.7407 -0.2890
C 0.4212 2.7784 -1.2734
H 3.8306 1.4722 1.4702
C 2.8736 2.2806 -1.1362
C 3.7199 0.6137 0.8036
C -1.0432 -2.9552 -0.5457
O -2.3552 -4.2786 -2.1207
H 0.8849 3.7682 -1.2397
H -0.3487 0.3707 1.6233
H 1.3251 1.9428 1.1447
H -1.5906 3.3117 -0.6723
H -0.1747 -2.9864 -1.1987
C 1.4775 1.6896 -0.9726
C -1.0131 -1.6631 0.2224
C -1.9717 -1.5668 1.3381
N -2.4150 -2.6981 2.0044
N -0.2050 -0.7474 -0.1558
S 4.2093 1.1013 -0.8641
N -3.2477 -2.4038 2.8879
H -0.9986 -3.7924 0.1541
H -2.3509 -2.2708 -2.1110
H 2.2289 -0.7848 0.1671
H 3.0008 3.1207 -0.4471
H 0.0419 2.6462 -2.2885
H 4.4330 -0.1470 1.1171
H -2.6495 0.5275 1.6606
O -3.4392 -0.9775 2.8543
C 2.2996 0.0738 0.8352
C 1.2609 1.1149 0.4269
N -1.2057 1.3807 -0.0116
H 2.0689 -0.2773 1.8467
H 3.0059 2.6638 -2.1487
H -1.4918 0.9592 -0.8892
C -2.6444 -0.5237 1.8964

Structure: OCC/C(=N/[C@@H]1NCC[C@H]2CSCC[C@@H]21)c1conn1

40
C13H20N4O2S
H -0.7398 1.9306 2.9549
H -1.5149 -2.4213 -0.7073
H -2.3000 -1.2822 1.5293
H -0.3813 -1.0886 2.7117
H -2.2315 0.6616 -0.6492
H 1.8136 1.5896 0.2230
C 1.3621 1.4584 1.2085
N 0.1762 0.3736 -1.2122
H -0.8077 -0.1910 4.1589
H 2.1371 -0.8226 -3.3949
H -0.5601 2.1108 0.5602
O 0.4837 2.1151 -3.4118
C -2.3584 0.7973 2.1111
N 1.3119 -2.9306 -2.2284
C -0.2794 -0.1225 3.2074
C -0.5903 -2.7263 -1.1645
H 2.0207 -0.6062 1.4185
C 0.3980 -2.0025 -1.7558
C 1.2457 -0.1998 -3.2913
C -0.1378 1.2166 1.0332
H -3.6600 -0.4006 0.8648
H 2.2924 1.5357 -2.5848
C -2.5999 -0.3209 1.1027
N 0.9550 -4.0947 -1.9524
C -0.4391 0.0648 0.0672
H -2.8788 0.5756 3.0458
H -0.0431 -0.8733 0.4754
C 1.6143 1.2686 -3.4018
H -2.7863 1.7227 1.7155
C 0.5674 -0.5590 -1.9951
H 2.1395 1.4372 -4.3399
S 1.4573 0.1301 3.6316
H 3.1419 0.5830 2.0618
H 0.5789 -0.4797 -4.1119
O -0.3046 -4.0161 -1.2541
C 2.0851 0.3446 1.9514
C -0.8663 1.0151 2.3712
N -1.8694 -0.1475 -0.1541
H 0.0645 1.9651 -2.5562
H 1.5033 2.3894 1.7611

Structure: OCC/C(=N/[C@@H]1NCC[C@H]2CSCC[C@H]21)c1conn1

26
C10H13NO2
C 2.5466 2.6579 -1.4873
H -1.4033 0.7187 0.8472
O -0.3765 -3.3610 1.1377
H 0.1725 -4.0703 0.7781
H -3.6510 0.4609 0.1409
H 0.3962 -0.6095 -1.2263
H 0.3238 -0.4145 2.0877
O 1.4523 -2.2178 0.5458
C -0.9909 -0.1784 0.3796
N 0.5250 2.9709 1.4166
H 2.5624 0.5881 -1.8249
C 0.0407 0.2571 -0.6661
H -1.8606 -1.8461 -0.7841
H -1.1878 -1.3251 2.1971
C -0.3885 -1.0183 1.5273
C 2.1955 1.4045 -1.2145
C -2.1133 -0.9092 -0.2967
H 3.2008 2.8774 -2.3177
H 1.8228 0.2604 0.5292
H -0.4529 0.9228 -1.3753
C 1.2809 0.9704 -0.1000
C 0.8776 2.0950 0.7486
H 2.1962 3.4884 -0.8895
C 0.3454 -2.2297 1.0259
H -4.1448 -1.0235 -0.8437
C -3.3692 -0.4690 -0.3359

Structure: C=C[C@@H](CC(=O)O)C[C@H](C#N)C=C

36
C12H20F2OS
C -0.6465 0.4313 0.4285
H 0.8555 -1.6428 4.2546
H 1.1018 2.7353 -2.0344
H 2.5748 -2.3041 2.3085
C 1.5059 -2.1153 2.2119
H -1.0202 -1.2157 -1.6510
H 0.9899 -3.0799 2.2476
H -0.2877 1.2756 1.0250
C 0.1736 2.3954 -2.5066
H -1.5164 3.2042 -3.5519
C 0.9437 -1.1825 3.2722
C -0.0259 0.6095 -0.9634
C -0.4100 -0.7578 2.6929
H 2.2397 -2.8987 -0.2116
H -0.8714 4.2566 -2.2881
H -0.6859 0.2486 2.9984
H -0.2712 -0.2599 -2.9141
C 1.1588 -1.4071 0.9002
C -0.2757 -0.8757 1.1459
H 0.4471 1.6911 -3.2986
F -2.7460 -0.4225 -0.3019
H -1.2011 -1.4177 3.0465
C -2.1531 0.6146 0.3608
S 1.3354 -1.6283 -1.9270
O -0.6377 1.7577 -1.5348
H 1.0413 0.8151 -0.8307
H 0.4922 -3.1058 -0.2359
C -0.1502 -0.6088 -1.8894
H -0.0042 4.0810 -3.8190
C 1.2916 -2.3622 -0.2798
H 1.6002 -0.3156 3.3727
F -2.6894 0.6160 1.6142
C -0.6031 3.5563 -3.0765
H -0.9626 -1.6508 0.7969
H -2.4471 1.5341 -0.1336
H 1.8541 -0.5714 0.7714

Structure: CCO[C@@H]1CSC[C@@H]2CCC[C@H]2[C@@H]1C(F)F